Computed bond dissociation enthalpies of C=CC1NC(=O)C1c1ccccc1 (isolated molecules, 298.15 K, ±0.6 kcal/mol)

bond	radicals formed	bond dissociation enthalpy (kcal/mol)
C-C	vinyl radical ([CH]=C) + O=C1N[CH]C1c1ccccc1	100.9
C-C	C=CC1[CH]C(=O)N1 + phenyl radical ([c]1ccccc1)	104.1
C-H	[CH]=CC1NC(=O)C1c1ccccc1 + hydrogen atom ([H])	111.6
C-H	C=[C]C1NC(=O)C1c1ccccc1 + hydrogen atom ([H])	109.8
C-H	C=C[C]1NC(=O)C1c1ccccc1 + hydrogen atom ([H])	83.1
N-H	C=CC1[N]C(=O)C1c1ccccc1 + hydrogen atom ([H])	109.1
C-H	C=CC1NC(=O)[C]1c1ccccc1 + hydrogen atom ([H])	86.1
C-H	C=CC1NC(=O)C1c1[c]cccc1 + hydrogen atom ([H])	112.5
C-H	C=CC1NC(=O)C1c1c[c]ccc1 + hydrogen atom ([H])	112.5
C-H	C=CC1NC(=O)C1c1cc[c]cc1 + hydrogen atom ([H])	112.9